Computed positions (Å), a relaxed molecule. Atoms in the order of the SMILES, hydrogens last

F[C@@H](Cc1cccs1)Oc1ccccc1

atom x y z
F1 -2.795 0.110 -0.716
C2 -1.539 -0.347 -0.351
C3 -1.430 -1.802 -0.743
C4 -0.201 -2.463 -0.204
C5 -0.150 -3.496 0.691
C6 1.176 -3.911 0.994
C7 2.110 -3.184 0.316
S8 1.387 -1.992 -0.678
O9 -0.571 0.359 -1.036
C10 -0.193 1.583 -0.527
C11 -1.039 2.388 0.227
C12 -0.566 3.612 0.691
C13 0.724 4.033 0.399
C14 1.555 3.219 -0.368
C15 1.101 1.992 -0.831
H16 -1.447 -0.189 0.725
H17 -2.303 -2.321 -0.350
H18 -1.473 -1.848 -1.832
H19 -1.038 -3.947 1.111
H20 1.421 -4.706 1.679
H21 3.182 -3.273 0.357
H22 -2.055 2.081 0.427
H23 -1.222 4.243 1.273
H24 1.080 4.988 0.758
H25 2.560 3.537 -0.601
H26 1.731 1.339 -1.416